Enthalpies of isomers of C4H9NOS, calculated (isolated molecules, 298.15 K, from a machine-learned potential, ±0.7 kJ/mol)

isomer: relative enthalpy (kJ/mol)
C[S@@](=O)[C@@H]1CCN1: 2
C[S@@](=O)[C@H]1CCN1: 0